## Calculated reaction energies (isolated molecules, 298.15 K, ±0.5 to 1 kcal/mol)

| reaction | reaction enthalpy (kcal/mol) | Gibbs energy of reaction (kcal/mol) | log10 K |
| --- | --- | --- | --- |
| CS(=O)(=O)c1cc(C#Cc2cnnnc2)c(O)nn1 + C -> C#Cc1cnnnc1 + Cc1cc(S(C)(=O)=O)nnc1O | 3.5 | 1.3 | -1.0 |
| FCC1CCC1F + [H][H] -> CCC(F)CCF | -34.1 | -27.0 | 19.8 |
| CC(=O)OC1CN(F)CCO1 + O -> CC(=O)O + OC1CN(F)CCO1 | -0.1 | -1.2 | 0.8 |